# Heats of reaction (calculated, isolated molecules, 298.15 K, machine-learned potential, ±0.6 kcal/mol)

reaction: type, reaction enthalpy (kcal/mol), ΔG (kcal/mol)
c1nnnc2c1CCN2 + ClCl → ClC1CNc2nnncc21 + Cl: chlorination of a saturated carbon, -27.3, -26.9
c1nnnc2c1OCS2 + OO → O=S1COc2cnnnc21 + O: oxidation of the sulfur atom with hydrogen peroxide, -42.7, -41.3
c1nnnc2c1SCC2 + OO → O=S1CCc2nnncc21 + O: oxidation of the sulfur atom with hydrogen peroxide, -43.9, -42.8
c1nnnc2cocc12 + ClCl → Clc1nnnc2cocc12 + Cl: chlorination of the aromatic ring, -30.7, -30.3